**Bond lengths and angles, computed (isolated molecules, atoms numbered as in the SMILES, hydrogens last)**

CO[C@]1([Si](C)(C)C)CC[C@H]2CC[C@H]3CCCCC[C@@]321

bond: length (Å)
C1-O2: 1.411
O2-C3: 1.457
C3-Si4: 1.937
Si4-C5: 1.870
Si4-C6: 1.881
Si4-C7: 1.877
C3-C8: 1.544
C8-C9: 1.528
C9-C10: 1.540
C10-C11: 1.549
C11-C12: 1.534
C12-C13: 1.524
C13-C14: 1.527
C14-C15: 1.532
C15-C16: 1.533
C16-C17: 1.531
C17-C18: 1.535
C18-C19: 1.542
C19-C3: 1.574
C19-C10: 1.557
C19-C13: 1.538

angle: value (degrees)
C1-O2-C3: 118.9
O2-C3-Si4: 96.6
O2-C3-C8: 115.7
O2-C3-C19: 110.7
Si4-C3-C8: 106.3
Si4-C3-C19: 127.3
C8-C3-C19: 101.1
C3-Si4-C5: 115.7
C3-Si4-C6: 116.3
C3-Si4-C7: 104.9
C5-Si4-C6: 108.9
C5-Si4-C7: 105.0
C6-Si4-C7: 104.8
C3-C8-C9: 103.3

CO[C@]1([Si](C)(C)C)CC[C@H]2CC[C@@H]3CCCCC[C@@]321

bond: length (Å)
C1-O2: 1.412
O2-C3: 1.449
C3-Si4: 1.933
Si4-C5: 1.870
Si4-C6: 1.879
Si4-C7: 1.874
C3-C8: 1.544
C8-C9: 1.533
C9-C10: 1.539
C10-C11: 1.523
C11-C12: 1.521
C12-C13: 1.542
C13-C14: 1.531
C14-C15: 1.529
C15-C16: 1.522
C16-C17: 1.521
C17-C18: 1.524
C18-C19: 1.536
C19-C3: 1.568
C19-C10: 1.570
C19-C13: 1.574

angle: value (degrees)
C1-O2-C3: 119.4
O2-C3-Si4: 97.2
O2-C3-C8: 113.1
O2-C3-C19: 111.5
Si4-C3-C8: 106.2
Si4-C3-C19: 126.7
C8-C3-C19: 102.4
C3-Si4-C5: 115.5
C3-Si4-C6: 115.9
C3-Si4-C7: 104.4
C5-Si4-C6: 107.7
C5-Si4-C7: 106.6
C6-Si4-C7: 105.9
C3-C8-C9: 107.8

O=C(O)CCBCc1ccccc1

bond: length (Å)
O1=C2: 1.204
C2-O3: 1.348
C2-C4: 1.502
C4-C5: 1.540
C5-B6: 1.568
B6-C7: 1.568
C7-C8: 1.516
C8:C9: 1.398
C9:C10: 1.389
C10:C11: 1.393
C11:C12: 1.391
C12:C13: 1.391
C13:C8: 1.397

angle: value (degrees)
O1-C2-O3: 122.8
O1-C2-C4: 125.5
O3-C2-C4: 111.5
C2-C4-C5: 108.5
C4-C5-B6: 116.0
C5-B6-C7: 122.1
B6-C7-C8: 97.4
C7-C8-C9: 120.4
C7-C8-C13: 120.8
C9-C8-C13: 118.5
C8-C9-C10: 120.8
C9-C10-C11: 120.1
C10-C11-C12: 119.6
C11-C12-C13: 120.1

CO/C=C\C(=O)CC(=O)O

bond: length (Å)
C1-O2: 1.427
O2-C3: 1.338
C3=C4: 1.344
C4-C5: 1.462
C5=O6: 1.228
C5-C7: 1.510
C7-C8: 1.525
C8=O9: 1.201
C8-O10: 1.329

angle: value (degrees)
C1-O2-C3: 114.7
O2-C3-C4: 124.7
C3-C4-C5: 128.2
C4-C5-O6: 118.6
C4-C5-C7: 119.6
O6-C5-C7: 121.9
C5-C7-C8: 119.3
C7-C8-O9: 119.7
C7-C8-O10: 118.0
O9-C8-O10: 122.3

c1coc(CCC2CCCCC2)n1

bond: length (Å)
C1:C2: 1.348
C2:O3: 1.368
O3:C4: 1.358
C4-C5: 1.484
C5-C6: 1.532
C6-C7: 1.526
C7-C8: 1.527
C8-C9: 1.524
C9-C10: 1.524
C10-C11: 1.524
C11-C12: 1.526
C4:N13: 1.293
N13:C1: 1.392
C12-C7: 1.528

angle: value (degrees)
C2-C1-N13: 109.0
C1-C2-O3: 108.0
C2-O3-C4: 104.5
O3-C4-C5: 117.4
O3-C4-N13: 114.0
C5-C4-N13: 128.5
C4-C5-C6: 112.0
C5-C6-C7: 114.4
C6-C7-C8: 110.2
C6-C7-C12: 112.7
C8-C7-C12: 110.2
C7-C8-C9: 112.0
C8-C9-C10: 111.0
C9-C10-C11: 110.8

N#C[C@](N)(CO)CC=O

bond: length (Å)
N1#C2: 1.157
C2-C3: 1.480
C3-N4: 1.459
C3-C5: 1.539
C5-O6: 1.404
C3-C7: 1.527
C7-C8: 1.503
C8=O9: 1.208

angle: value (degrees)
N1-C2-C3: 177.3
C2-C3-N4: 113.1
C2-C3-C5: 107.6
C2-C3-C7: 109.7
N4-C3-C5: 106.7
N4-C3-C7: 110.1
C5-C3-C7: 109.5
C3-C5-O6: 110.5
C3-C7-C8: 115.7
C7-C8-O9: 124.8